Bonds broken and formed (calculated, gas phase, 298.15 K, bond dissociation enthalpies in kJ/mol, machine-learned potential, ±2 kJ/mol)

NCOC(=O)NCS + CCl -> C + NCOC(=O)NC(S)Cl; broken H-C in NCOC(=O)NCS 386.7, C-Cl in CCl 349.7; formed H-C in C 438.0, C-Cl in NCOC(=O)NC(S)Cl 310.4; ΔH 736.4 - 748.4 = -12.0 kJ/mol